## Computed conformers (isolated molecules, atoms numbered as in the SMILES, hydrogens last, from a machine-learned potential, ±0.4 kJ/mol)

### CC(=O)C(F)(F)c1nnno1

conformer: shape | relative energy (kJ/mol)
1: C1-C2-C4-F5 -54°; C2-C4-C7-N8 95° | 0.00
2: C1-C2-C4-F5 35°; C2-C4-C7-N8 16° | 1.44

### CCOC(=O)NC[N+](=O)[O-]

1: C1-C2-O3-C4 -82°; C2-O3-C4-O5 -3°; O3-C4-N6-C7 -166°; C4-N6-C7-N8 76°; N6-C7-N8-O9 3° | 0.00
2: C1-C2-O3-C4 -83°; C2-O3-C4-O5 -1°; O3-C4-N6-C7 167°; C4-N6-C7-N8 -77°; N6-C7-N8-O9 176° | 0.57
3: C1-C2-O3-C4 179°; C2-O3-C4-O5 0°; O3-C4-N6-C7 166°; C4-N6-C7-N8 -76°; N6-C7-N8-O9 -5° | 0.61
4: C1-C2-O3-C4 81°; C2-O3-C4-O5 4°; O3-C4-N6-C7 15°; C4-N6-C7-N8 69°; N6-C7-N8-O9 6° | 5.18
5: C1-C2-O3-C4 178°; C2-O3-C4-O5 2°; O3-C4-N6-C7 15°; C4-N6-C7-N8 69°; N6-C7-N8-O9 7° | 5.87

### NCc1c[nH]c(CN)n1

1: H10-N1-C2-C3 56°; N1-C2-C3-C4 118°; N5-C6-C7-N8 -28°; C6-C7-N8-H18 165° | 0.00
2: H10-N1-C2-C3 -174°; N1-C2-C3-C4 17°; N5-C6-C7-N8 27°; C6-C7-N8-H18 75° | 2.99
3: H10-N1-C2-C3 52°; N1-C2-C3-C4 119°; N5-C6-C7-N8 -28°; C6-C7-N8-H18 -76° | 3.08
4: H10-N1-C2-C3 -167°; N1-C2-C3-C4 -120°; N5-C6-C7-N8 -26°; C6-C7-N8-H18 -77° | 3.28
5: H10-N1-C2-C3 -59°; N1-C2-C3-C4 119°; N5-C6-C7-N8 -177°; C6-C7-N8-H18 56° | 8.80

### COCSCCl

1: C1-O2-C3-S4 73°; O2-C3-S4-C5 64°; C3-S4-C5-Cl6 72° | 0.00
2: C1-O2-C3-S4 67°; O2-C3-S4-C5 58°; C3-S4-C5-Cl6 -89° | 6.95
3: C1-O2-C3-S4 174°; O2-C3-S4-C5 -63°; C3-S4-C5-Cl6 -68° | 7.64
4: C1-O2-C3-S4 -68°; O2-C3-S4-C5 101°; C3-S4-C5-Cl6 71° | 9.80
5: C1-O2-C3-S4 -71°; O2-C3-S4-C5 -67°; C3-S4-C5-Cl6 -177° | 12.68